Relaxed molecules, computed positions (Å). Atoms in the order of the SMILES, hydrogens last

atom,x (Å),y (Å),z (Å)
C1,0.262,-3.141,1.883
C2,0.904,-3.030,0.528
O3,1.686,-3.851,0.105
C4,0.548,-1.799,-0.288
C5,1.362,-0.626,0.191
O6,0.935,0.011,1.404
C7,0.887,0.761,0.179
C8,-0.450,1.192,-0.319
C9,-0.526,1.772,-1.751
C10,-1.565,2.788,-1.231
C11,-1.027,2.533,0.194
H12,0.372,-2.203,2.427
H13,-0.808,-3.314,1.757
H14,0.702,-3.965,2.437
H15,0.789,-2.003,-1.331
H16,-0.514,-1.578,-0.190
H17,2.436,-0.781,0.143
H18,1.654,1.532,0.124
H19,-1.185,0.400,-0.186
H20,-0.811,1.101,-2.559
H21,0.409,2.268,-2.013
H22,-1.524,3.803,-1.618
H23,-2.579,2.406,-1.343
H24,-1.733,2.499,1.019
H25,-0.222,3.226,0.440

Bonds of each atom but hydrogen, with their lengths:
C1: C2 1.503, H12 1.090, H13 1.091, H14 1.086
C2: C1 1.503, O3 1.210, C4 1.519
O3: C2 1.210
C4: C2 1.519, C5 1.506, H15 1.090, H16 1.089
C5: C4 1.506, O6 1.435, C7 1.466, H17 1.086
O6: C5 1.435, C7 1.437
C7: C5 1.466, O6 1.437, C8 1.490, H18 1.089
C8: C7 1.490, C9 1.547, C11 1.547, H19 1.089
C9: C8 1.547, C10 1.543, H20 1.088, H21 1.090
C10: C9 1.543, C11 1.544, H22 1.087, H23 1.089
C11: C8 1.547, C10 1.544, H24 1.086, H25 1.090

Double bond: C2=O3

SMILES: CC(=O)C[C@@H]1O[C@@H]1C1CCC1

atom,x (Å),y (Å),z (Å)
C1,-0.116,-0.944,2.481
S2,0.861,0.294,1.690
O3,0.293,1.583,1.951
O4,2.240,0.039,1.978
C5,0.673,0.039,-0.135
N6,1.615,0.911,-0.790
C7,0.995,-1.364,-0.416
N8,1.192,-2.488,-0.605
C9,-0.757,0.365,-0.563
C10,-0.952,0.159,-2.066
C11,-2.314,0.513,-2.459
N12,-3.398,0.801,-2.737
H13,0.233,-1.926,2.173
H14,-1.164,-0.789,2.246
H15,0.055,-0.798,3.546
H16,1.415,1.871,-0.534
H17,2.560,0.700,-0.494
H18,-0.955,1.401,-0.288
H19,-1.460,-0.260,-0.013
H20,-0.248,0.772,-2.625
H21,-0.771,-0.881,-2.338

Bonds of each atom but hydrogen, with their lengths:
C1: S2 1.764, H13 1.087, H14 1.085, H15 1.088
S2: C1 1.764, O3 1.433, O4 1.432, C5 1.852
O3: S2 1.433
O4: S2 1.432
C5: S2 1.852, N6 1.441, C7 1.467, C9 1.528
N6: C5 1.441, H16 1.013, H17 1.013
C7: C5 1.467, N8 1.157
N8: C7 1.157
C9: C5 1.528, C10 1.530, H18 1.090, H19 1.090
C10: C9 1.530, C11 1.461, H20 1.088, H21 1.090
C11: C10 1.461, N12 1.156
N12: C11 1.156

Double bonds: S2=O3, S2=O4
Triple bonds: C7#N8, C11#N12

SMILES: CS(=O)(=O)[C@@](N)(C#N)CCC#N